## Electron affinities of radicals, computed (isolated molecules, 298.15 K, from a machine-learned potential, ±0.03 eV)

radical,anion,electron affinity (eV)
CC(=O)[C]1c2nnc([Si](C)(C)CCN)nc2CCC1(C)C(=O)O,CC(=O)[C-]1c2nnc([Si](C)(C)CCN)nc2CCC1(C)C(=O)O,2.777
CC(=O)C1c2nnc([Si](C)(C)CCN)nc2CCC1(C)C([O])=O,CC(=O)C1c2nnc([Si](C)(C)CCN)nc2CCC1(C)C(=O)[O-],4.120
[CH2]C(=O)C=Cn1ncc(OC(F)(F)F)c1C,[CH2-]C(=O)C=Cn1ncc(OC(F)(F)F)c1C,2.337
[CH2]C(=O)CC(=O)NCOc1nnsn1,[CH2-]C(=O)CC(=O)NCOc1nnsn1,2.793
CC(=O)[CH]C(=O)NCOc1nnsn1,CC(=O)[CH-]C(=O)NCOc1nnsn1,3.251
CC(=O)CC(=O)[N]COc1nnsn1,CC(=O)CC(=O)[N-]COc1nnsn1,3.726
[CH2]C(=O)CC(C)(CC(C)(C)C)c1nccc(OCCNC(C)=O)n1,[CH2-]C(=O)CC(C)(CC(C)(C)C)c1nccc(OCCNC(C)=O)n1,2.777
CC(=O)[CH]C(C)(CC(C)(C)C)c1nccc(OCCNC(C)=O)n1,CC(=O)[CH-]C(C)(CC(C)(C)C)c1nccc(OCCNC(C)=O)n1,2.610
CC(=O)CC(C)(CC(C)(C)C)c1nccc(OCC[N]C(C)=O)n1,CC(=O)CC(C)(CC(C)(C)C)c1nccc(OCC[N-]C(C)=O)n1,3.199
[CH2]C(=O)NCCOc1ccnc(C(C)(CC(C)=O)CC(C)(C)C)n1,[CH2-]C(=O)NCCOc1ccnc(C(C)(CC(C)=O)CC(C)(C)C)n1,2.113
[CH2]C(=O)CC1CCC1NN,[CH2-]C(=O)CC1CCC1NN,2.172
CC(=O)[CH]C1CCC1NN,CC(=O)[CH-]C1CCC1NN,2.001